**Conformers of C(=C/[C@H]1CCNCC[C@H]2c3ncncc3[C@H]12)/c1ccccc1 (calculated, gas phase, atoms numbered as in the SMILES, hydrogens last, from a machine-learned potential, ±0.4 kJ/mol)**

| conformer | shape | energy above the lowest (kJ/mol) |
| --- | --- | --- |
| 1 | C1-C2-C3-C4 127°; C2-C1-C17-C18 -53° | 0.0 |
| 2 | C1-C2-C3-C4 124°; C2-C1-C17-C18 -51° | 0.0 |
| 3 | C1-C2-C3-C4 130°; C2-C1-C17-C18 125° | 0.1 |
| 4 | C1-C2-C3-C4 122°; C2-C1-C17-C18 132° | 6.1 |